# Enthalpies of isomers (calculated, gas phase, 298.15 K)

## C11H10OS (±0.2 kcal/mol)

isomer	relative enthalpy (kcal/mol)
O=C/C=C/C=C\C=C/c1cccs1	4.8
O=C/C=C/C=C/C=C\c1cccs1	3.0
O=C/C=C/C=C\C=C\c1cccs1	1.6
O=C/C=C/C=C/C=C/c1cccs1	0.0

## C9H10O2 (±0.2 kcal/mol)

isomer	relative enthalpy (kcal/mol)
C/C(O)=C\Oc1ccccc1	3.8
C/C(O)=C/Oc1ccccc1	0.0

## C16H25N5O2 (±1 kcal/mol)

isomer	relative enthalpy (kcal/mol)
CC(=O)[C@H]1CC[C@H](CCN(C)C)[C@@H](C(=O)Nc2ccnnn2)C1	7.1
COC(=O)[C@]1(C)C[C@H]2NCCC[C@@H]2C[C@@H]1NCc1cncnn1	0.0

## C10H10N2O2 (±0.6 kcal/mol)

isomer	relative enthalpy (kcal/mol)
NC[C@H]1C=C1c1ccc([N+](=O)[O-])cc1	134.2
C=C(/C=C/N)c1ccc([N+](=O)[O-])cc1	97.5
N#CCC(=N)OCOc1ccccc1	39.8
CCn1cnc(C(=O)c2ccco2)c1	35.6
N#CCN(C=O)COc1ccccc1	35.2
NC(=O)/C=C\[C@H](C=O)c1ccncc1	29.1
N#Cc1ccc(CC(=O)[C@H](N)O)cc1	22.8
COc1[nH]cc2ccc(C(N)=O)cc12	22.4
CC(=O)Nc1ccc(-c2ccco2)[nH]1	21.9
N#Cc1cccc(C(=O)NCCO)c1	16.8
COc1ccc2c(C(N)=O)c[nH]c2c1	9.9
CC(=O)Oc1ccc2nc(C)[nH]c2c1	0.0